# Computed conformers (gas phase, atoms numbered as in the SMILES, hydrogens last, ±0.1 kcal/mol)

## CCO[C@]1(C(N)=O)CSCCc2cnsc21

conformer	shape	relative energy (kcal/mol)
1	C1-C2-O3-C4 172°; C2-O3-C4-C5 -73°; O3-C4-C5-N6 -29°; C4-C5-N6-H22 7°	0.00
2	C1-C2-O3-C4 164°; C2-O3-C4-C5 165°; O3-C4-C5-N6 -35°; C4-C5-N6-H22 174°	0.99
3	C1-C2-O3-C4 -159°; C2-O3-C4-C5 72°; O3-C4-C5-N6 23°; C4-C5-N6-H22 8°	1.62
4	C1-C2-O3-C4 163°; C2-O3-C4-C5 174°; O3-C4-C5-N6 -34°; C4-C5-N6-H22 20°	1.79

## N#C[C@]1(NCCNO)N[C@@H]1CCO

conformer	shape	relative energy (kcal/mol)
1	C2-C3-N4-C5 69°; C3-N4-C5-C6 151°; N4-C5-C6-N7 -57°; C5-C6-N7-O8 -55°; C6-N7-O8-H20 -124°	0.00
2	C2-C3-N4-C5 -64°; C3-N4-C5-C6 -168°; N4-C5-C6-N7 66°; C5-C6-N7-O8 63°; C6-N7-O8-H20 125°; hydrogen bond N9-H···O13 2.08 Å	3.49
3	C2-C3-N4-C5 62°; C3-N4-C5-C6 85°; N4-C5-C6-N7 60°; C5-C6-N7-O8 -86°; C6-N7-O8-H20 82°; hydrogen bond O8-H···N4 2.27 Å	3.51
4	C2-C3-N4-C5 62°; C3-N4-C5-C6 180°; N4-C5-C6-N7 79°; C5-C6-N7-O8 -57°; C6-N7-O8-H20 -123°; hydrogen bond N4-H···O8 2.15 Å	3.79
5	C2-C3-N4-C5 -62°; C3-N4-C5-C6 -106°; N4-C5-C6-N7 66°; C5-C6-N7-O8 174°; C6-N7-O8-H20 126°	4.11

## CC(=O)[C@H](C=O)/C=C/C1CCC1

conformer	shape	relative energy (kcal/mol)
1	C1-C2-C4-C5 -122°; C2-C4-C5-O6 122°; C2-C4-C7-C8 -129°; C7-C8-C9-C10 -128°	0.00
2	C1-C2-C4-C5 -148°; C2-C4-C5-O6 131°; C2-C4-C7-C8 33°; C7-C8-C9-C10 -128°	0.23
3	C1-C2-C4-C5 93°; C2-C4-C5-O6 -110°; C2-C4-C7-C8 -104°; C7-C8-C9-C10 128°	0.44
4	C1-C2-C4-C5 -78°; C2-C4-C5-O6 1°; C2-C4-C7-C8 -140°; C7-C8-C9-C10 -128°	0.47
5	C1-C2-C4-C5 57°; C2-C4-C5-O6 -1°; C2-C4-C7-C8 101°; C7-C8-C9-C10 -129°	0.99

## CC(=O)[C@H](C=O)/C=C\C1CCC1

conformer	shape	relative energy (kcal/mol)
1	C1-C2-C4-C5 -91°; C2-C4-C5-O6 113°; C2-C4-C7-C8 -164°; C7-C8-C9-C10 131°	0.00
2	C1-C2-C4-C5 86°; C2-C4-C5-O6 -111°; C2-C4-C7-C8 -68°; C7-C8-C9-C10 115°	0.32
3	C1-C2-C4-C5 -78°; C2-C4-C5-O6 3°; C2-C4-C7-C8 -158°; C7-C8-C9-C10 137°	0.87
4	C1-C2-C4-C5 -76°; C2-C4-C5-O6 0°; C2-C4-C7-C8 -155°; C7-C8-C9-C10 132°	0.88
5	C1-C2-C4-C5 -159°; C2-C4-C5-O6 -129°; C2-C4-C7-C8 -99°; C7-C8-C9-C10 125°	0.95

## O[C@H]1CCC[C@H](Cl)O1

conformer	shape	relative energy (kcal/mol)
1	H9-O1-C2-C3 179°; O1 on C2 equatorial; Cl7 on C6 axial	0.00
2	H9-O1-C2-C3 -60°; O1 on C2 equatorial; Cl7 on C6 axial	0.88
3	H9-O1-C2-C3 176°; O1 on C2 axial; Cl7 on C6 equatorial	1.71
4	H9-O1-C2-C3 179°	3.27
5	H9-O1-C2-C3 -30°; O1 on C2 axial; Cl7 on C6 equatorial	5.00

## O[C@H]1CCC[C@@H](Cl)O1

conformer	shape	relative energy (kcal/mol)
1	H9-O1-C2-C3 -169°; O1 on C2 axial; Cl7 on C6 axial	0.00
2	H9-O1-C2-C3 -72°; O1 on C2 axial; Cl7 on C6 axial	0.38
3	H9-O1-C2-C3 -174°; O1 on C2 equatorial; Cl7 on C6 equatorial	1.75
4	H9-O1-C2-C3 -62°	4.03